Bond strengths of CSCCCF, computed (gas phase, 298.15 K, machine-learned potential, ±0.018 eV):

bond,radicals formed,bond dissociation enthalpy (eV)
C-S,C[S] + [CH2]CCF,3.167
C-S,[CH3] + FCCC[S],3.173
C-C,[CH2]SC + [CH2]CF,3.588
C-C,[CH2]CSC + [CH2]F,3.954
C-H,CS[CH]CCF + [H],4.028
C-H,[CH2]SCCCF + [H],4.043
C-H,CSC[CH]CF + [H],4.293
C-H,CSCC[CH]F + [H],4.335
C-F,[CH2]CCSC + [F],4.913